**Computed reaction enthalpies from bond strengths (gas phase, 298.15 K, bond dissociation enthalpies in kcal/mol, from a machine-learned potential, ±0.6 kcal/mol)**

C[Si](C)(C)C=CC=CN + hydrogen peroxide, OO -> NC=CO + C[Si](C)(C)C=CO: ΔH -53.1 kcal/mol
  broken: C-C in C[Si](C)(C)C=CC=CN 114.9, O-O in hydrogen peroxide, OO 50.1
  formed: C-O in NC=CO 109.4, C-O in C[Si](C)(C)C=CO 108.7

CCc1ccc(Cl)cc1 + hydrogen peroxide, OO -> water, O + CC(O)c1ccc(Cl)cc1: ΔH -64.6 kcal/mol
  broken: H-C in CCc1ccc(Cl)cc1 87.2, O-O in hydrogen peroxide, OO 50.1
  formed: H-O in water, O 118.6, C-O in CC(O)c1ccc(Cl)cc1 83.3

COc1ccc(C=C(C)P(C)C)cc1 + chloromethane, CCl -> methane, C + COc1ccc(C=C(C)P(C)CCl)cc1: ΔH -3.7 kcal/mol
  broken: H-C in COc1ccc(C=C(C)P(C)C)cc1 96.9, C-Cl in chloromethane, CCl 83.6
  formed: H-C in methane, C 104.7, C-Cl in COc1ccc(C=C(C)P(C)CCl)cc1 79.5

CC(=O)c1cccnc1C(C)C + hydrogen chloride, Cl -> chloromethane, CCl + CC(C)c1ncccc1C=O: ΔH 12.4 kcal/mol
  broken: C-C in CC(=O)c1cccnc1C(C)C 82.1, Cl-H in hydrogen chloride, Cl 103.0
  formed: C-Cl in chloromethane, CCl 83.6, C-H in CC(C)c1ncccc1C=O 89.1

CC(C)(C)C(=O)C(=O)c1ccc(F)cc1 + water, O -> O=C(O)c1ccc(F)cc1 + CC(C)(C)C=O: ΔH -9.1 kcal/mol
  broken: C-C in CC(C)(C)C(=O)C(=O)c1ccc(F)cc1 71.1, O-H in water, O 118.6
  formed: C-O in O=C(O)c1ccc(F)cc1 109.7, C-H in CC(C)(C)C=O 89.1